**Calculated conformers (gas phase, atoms numbered as in the SMILES, hydrogens last, from a machine-learned potential, ±0.4 kJ/mol)**

C/N=C(/CCc1ccccc1)COC

conformer,shape,ΔE (kJ/mol)
1,N2-C3-C4-C5 81°; C3-C4-C5-C6 54°; C4-C5-C6-C7 -104°; N2-C3-C12-O13 166°; C3-C12-O13-C14 170°,0.00
2,N2-C3-C4-C5 -34°; C3-C4-C5-C6 -66°; C4-C5-C6-C7 105°; N2-C3-C12-O13 124°; C3-C12-O13-C14 -71°,0.40
3,N2-C3-C4-C5 104°; C3-C4-C5-C6 179°; C4-C5-C6-C7 90°; N2-C3-C12-O13 172°; C3-C12-O13-C14 177°,2.84
4,N2-C3-C4-C5 113°; C3-C4-C5-C6 -48°; C4-C5-C6-C7 -70°; N2-C3-C12-O13 171°; C3-C12-O13-C14 -179°,3.38
5,N2-C3-C4-C5 124°; C3-C4-C5-C6 -52°; C4-C5-C6-C7 141°; N2-C3-C12-O13 144°; C3-C12-O13-C14 -73°,5.02

CC(C)(F)CS(C)(=O)=O

conformer,shape,ΔE (kJ/mol)
1,C1-C2-C5-S6 52°; C2-C5-S6-C7 58°,0.00
2,C1-C2-C5-S6 -65°; C2-C5-S6-C7 -180°,2.30
3,C1-C2-C5-S6 -74°; C2-C5-S6-C7 -88°,4.93
4,C1-C2-C5-S6 166°; C2-C5-S6-C7 167°,11.65
5,C1-C2-C5-S6 -173°; C2-C5-S6-C7 86°,15.57

CCC=C=CCB(O)O

conformer,shape,ΔE (kJ/mol)
1,C1-C2-C3-C4 3°; C4-C5-C6-B7 98°; C5-C6-B7-O8 -21°; C6-B7-O8-H19 1°; C6-B7-O9-H20 178°,0.00
2,C1-C2-C3-C4 -120°; C4-C5-C6-B7 -110°; C5-C6-B7-O8 -80°; C6-B7-O8-H19 176°; C6-B7-O9-H20 1°,11.38
3,C1-C2-C3-C4 118°; C4-C5-C6-B7 121°; C5-C6-B7-O8 -135°; C6-B7-O8-H19 2°; C6-B7-O9-H20 180°,11.54
4,C1-C2-C3-C4 115°; C4-C5-C6-B7 94°; C5-C6-B7-O8 -19°; C6-B7-O8-H19 2°; C6-B7-O9-H20 -2°,12.16
5,C1-C2-C3-C4 117°; C4-C5-C6-B7 111°; C5-C6-B7-O8 -103°; C6-B7-O8-H19 178°; C6-B7-O9-H20 3°,14.35

Cc1nc[nH]c1NC(=O)[C@@H]1CC[C@@H]2[C@H](CC[C@@H]3SCOC[C@H]23)C1

conformer,shape,ΔE (kJ/mol)
1,N5-C6-N7-C8 0°; C6-N7-C8-O9 0°; N7-C8-C10-C11 -117°; hydrogen bond N5-H···O9 2.04 Å,0.00
2,N5-C6-N7-C8 1°; C6-N7-C8-O9 1°; N7-C8-C10-C11 -129°; hydrogen bond N5-H···O9 2.05 Å,0.14
3,N5-C6-N7-C8 -1°; C6-N7-C8-O9 -2°; N7-C8-C10-C11 -113°; hydrogen bond N5-H···O9 2.05 Å,0.25
4,N5-C6-N7-C8 3°; C6-N7-C8-O9 0°; N7-C8-C10-C11 47°; hydrogen bond N5-H···O9 2.05 Å,5.53
5,N5-C6-N7-C8 0°; C6-N7-C8-O9 0°; N7-C8-C10-C11 58°; hydrogen bond N5-H···O9 2.05 Å,5.76

Cc1nc[nH]c1NC(=O)[C@@H]1CC[C@@H]2[C@H](CC[C@H]3SCOC[C@H]23)C1

conformer,shape,ΔE (kJ/mol)
1,N5-C6-N7-C8 -2°; C6-N7-C8-O9 1°; N7-C8-C10-C11 -129°; hydrogen bond N5-H···O9 2.04 Å,0.00
2,N5-C6-N7-C8 1°; C6-N7-C8-O9 -2°; N7-C8-C10-C11 -109°; hydrogen bond N5-H···O9 2.05 Å,0.42
3,N5-C6-N7-C8 3°; C6-N7-C8-O9 0°; N7-C8-C10-C11 125°; hydrogen bond N5-H···O9 2.03 Å,2.55
4,N5-C6-N7-C8 1°; C6-N7-C8-O9 0°; N7-C8-C10-C11 119°; hydrogen bond N5-H···O9 2.03 Å,3.06
5,N5-C6-N7-C8 1°; C6-N7-C8-O9 0°; N7-C8-C10-C11 50°; hydrogen bond N5-H···O9 2.05 Å,5.46

CC(C)(C)c1ccc(C=O)s1

conformer,shape,ΔE (kJ/mol)
1,C1-C2-C5-C6 0°; C7-C8-C9-O10 180°,0.00
2,C1-C2-C5-C6 120°; C7-C8-C9-O10 0°,5.23